# Isomers (calculated, isolated molecules, 298.15 K)

## C5H6N2O2 (±0.4 kcal/mol)

| isomer | ΔH relative to the lowest isomer listed (kcal/mol) |
| --- | --- |
| COc1ccnc(O)n1 | 0.0 |
| OCc1cnc(O)nc1 | 5.4 |
| OCc1ncc(O)cn1 | 12.8 |

## C9H10N2O (±0.5 kcal/mol)

| isomer | ΔH relative to the lowest isomer listed (kcal/mol) |
| --- | --- |
| N=C(Cc1ccccc1)C(N)=O | 0.0 |
| Cc1ccc2nc(CO)[nH]c2c1 | 1.4 |
| NCc1c[nH]c2cc(O)ccc12 | 9.5 |
| C=CCc1cccnc1C(N)=O | 9.7 |
| Nc1ccc(C2=NCCO2)cc1 | 12.6 |
| Nc1ccc([C@@H]2CNC2=O)cc1 | 14.4 |
| N#C[C@@](O)(CN)c1ccccc1 | 18.0 |
| N#Cc1cccc(NCCO)c1 | 20.4 |
| c1cnc2c(c1)N[C@@H]1CCO[C@H]21 | 22.4 |
| CC#Cc1cc(CC(C)=O)n[nH]1 | 54.1 |
| C=C(CC#N)CO/C=C\CC#N | 57.0 |
| COCc1cccc(C=[N+]=[N-])c1 | 58.9 |

## C10H13NO (±0.5 kcal/mol)

| isomer | ΔH relative to the lowest isomer listed (kcal/mol) |
| --- | --- |
| O[C@@H]1CCN(c2ccccc2)C1 | 0.0 |
| CC(C)(C)c1cccnc1C=O | 1.5 |
| C=CC[C@@H](CO)c1ccncc1 | 13.5 |
| c1coc(N2C[C@@H]2C2CCC2)c1 | 54.9 |

## C11H13NO2S (±0.2 kcal/mol)

| isomer | ΔH relative to the lowest isomer listed (kcal/mol) |
| --- | --- |
| C=C[C@@H](NC(C)=O)S/C=C/c1ccco1 | 0.0 |
| C=C[C@@H](NC(C)=O)S/C=C\c1ccco1 | 1.0 |